# Calculated bond lengths and angles (gas phase, atoms numbered as in the SMILES, hydrogens last)

## CC(C)[C@H](Cl)CO

bond,length (Å)
C1-C2,1.523
C2-C3,1.524
C2-C4,1.525
C4-Cl5,1.808
C4-C6,1.516
C6-O7,1.410
C1-H8,1.089
C1-H9,1.089
C1-H10,1.090
C2-H11,1.096
C3-H12,1.089
C3-H13,1.089
C3-H14,1.089
C4-H15,1.089
C6-H16,1.092
C6-H17,1.091
O7-H18,0.961

angle,value (degrees)
C1-C2-C3,110.9
C1-C2-C4,111.4
C3-C2-C4,113.6
C2-C4-Cl5,111.5
C2-C4-C6,114.4
Cl5-C4-C6,107.6
C4-C6-O7,112.5

## COc1ccc([C@H](Cl)CO)cc1

bond,length (Å)
C1-O2,1.415
O2-C3,1.357
C3:C4,1.390
C4:C5,1.395
C5:C6,1.387
C6-C7,1.496
C7-Cl8,1.810
C7-C9,1.520
C9-O10,1.407
C6:C11,1.399
C11:C12,1.381
C12:C3,1.398
C1-H13,1.084
C1-H14,1.091
C1-H15,1.091
C4-H16,1.079
C5-H17,1.082
C7-H18,1.087
C9-H19,1.094
C9-H20,1.090
O10-H21,0.961
C11-H22,1.082
C12-H23,1.080

angle,value (degrees)
C1-O2-C3,116.9
O2-C3-C4,124.5
O2-C3-C12,115.7
C4-C3-C12,119.8
C3-C4-C5,119.3
C4-C5-C6,121.4
C5-C6-C7,119.9
C5-C6-C11,118.5
C7-C6-C11,121.5
C6-C7-Cl8,111.2
C6-C7-C9,112.6
Cl8-C7-C9,107.8
C7-C9-O10,112.9
C6-C11-C12,120.8

## OC[C@H](Cl)C(F)(F)F

bond,length (Å)
O1-C2,1.405
C2-C3,1.522
C3-Cl4,1.777
C3-C5,1.517
C5-F6,1.339
C5-F7,1.332
C5-F8,1.329
O1-H9,0.961
C2-H10,1.088
C2-H11,1.092
C3-H12,1.087

angle,value (degrees)
O1-C2-C3,111.2
C2-C3-Cl4,109.7
C2-C3-C5,112.2
Cl4-C3-C5,109.4
C3-C5-F6,109.1
C3-C5-F7,112.2
C3-C5-F8,112.1
F6-C5-F7,107.6
F6-C5-F8,107.6
F7-C5-F8,108.0

## OC[C@H](Cl)[C@H]1CO1

bond,length (Å)
O1-C2,1.409
C2-C3,1.518
C3-Cl4,1.798
C3-C5,1.499
C5-C6,1.457
C6-O7,1.434
O7-C5,1.428
O1-H8,0.961
C2-H9,1.090
C2-H10,1.092
C3-H11,1.088
C5-H12,1.083
C6-H13,1.083
C6-H14,1.081

angle,value (degrees)
O1-C2-C3,112.6
C2-C3-Cl4,109.1
C2-C3-C5,112.6
Cl4-C3-C5,108.5
C3-C5-C6,120.4
C3-C5-O7,113.4
C6-C5-O7,59.6
C5-C6-O7,59.2
C6-O7-C5,61.2

## OCC(Cl)Cl

bond,length (Å)
O1-C2,1.404
C2-C3,1.517
C3-Cl4,1.767
C3-Cl5,1.778
O1-H6,0.961
C2-H7,1.088
C2-H8,1.092
C3-H9,1.084

angle,value (degrees)
O1-C2-C3,111.4
C2-C3-Cl4,109.6
C2-C3-Cl5,109.8
Cl4-C3-Cl5,110.7